Distorted molecules, calculated forces (eV/Å, ±0.009) and positions (Å). Atoms in the order of the SMILES, hydrogens last

**C#CCC[C@@H](F)c1ccc(Cl)cc1**

Energy above the relaxed shape: 0.243 eV

atom Fx Fy Fz x y z
C1 -0.037 0.010 0.053 2.589 1.377 -2.314
C2 0.010 0.042 -0.132 1.819 1.680 -1.436
C3 0.713 0.063 0.458 0.900 2.021 -0.351
C4 -5.527 -1.530 -1.494 1.332 1.343 0.988
C5 0.654 0.560 0.197 1.231 -0.196 0.850
F6 -0.007 -0.174 0.070 1.625 -0.703 2.088
C7 0.039 0.289 0.030 -0.122 -0.743 0.498
C8 -0.009 0.006 0.001 -0.422 -1.081 -0.818
C9 0.014 -0.011 -0.007 -1.693 -1.526 -1.165
C10 -0.027 -0.003 -0.016 -2.659 -1.640 -0.176
Cl11 0.025 0.002 0.006 -4.246 -2.194 -0.596
C12 -0.037 -0.025 0.034 -2.377 -1.319 1.146
C13 0.024 0.024 0.024 -1.108 -0.867 1.476
H14 0.010 -0.010 -0.012 3.266 1.128 -3.092
H15 -0.025 0.053 -0.086 0.921 3.099 -0.195
H16 0.044 -0.134 0.244 -0.116 1.761 -0.650
H17 3.224 0.961 1.016 2.247 1.620 1.290
H18 0.908 -0.041 -0.334 0.536 1.616 1.731
H19 -0.019 -0.091 -0.018 1.969 -0.529 0.119
H20 0.011 0.005 -0.007 0.339 -0.991 -1.582
H21 0.000 0.000 -0.002 -1.931 -1.788 -2.185
H22 0.017 0.005 -0.018 -3.144 -1.425 1.899
H23 -0.003 -0.001 -0.006 -0.874 -0.622 2.503

**CC(=O)[C@@H](O)[S@@](C)=O**

Energy above the relaxed shape: 5.292 eV

atom Fx Fy Fz x y z
C1 4.129 4.365 -3.718 -0.679 1.874 -0.827
C2 6.587 -7.239 -3.506 0.172 0.748 -0.948
O3 -7.518 2.750 3.036 1.472 0.488 -1.436
C4 1.280 5.879 0.829 -0.575 -1.059 -0.650
O5 -1.239 -4.062 -1.467 0.366 -1.754 -1.212
S6 -0.354 -9.952 -4.327 -0.800 -1.013 1.199
C7 4.675 4.561 2.323 0.719 -0.841 1.710
O8 -4.941 7.352 1.641 -1.737 -0.033 1.350
H9 -2.136 0.445 2.205 -1.031 1.756 0.123
H10 0.190 -0.788 1.651 -1.288 2.100 -1.762
H11 -2.229 -1.331 0.544 0.172 2.751 -0.898
H12 0.944 -0.945 0.618 -1.552 -0.894 -1.186
H13 0.655 1.591 0.552 1.295 -1.605 -1.193
H14 0.265 -0.856 -0.459 1.397 -1.533 1.277
H15 -0.707 -1.696 0.069 1.181 0.230 1.578
H16 0.401 -0.077 0.007 0.644 -1.003 2.787

**C#C/C=C/C=C\c1ccc(C(F)(F)F)cc1**

Energy above the relaxed shape: 6.441 eV

atom Fx Fy Fz x y z
C1 15.270 -8.782 -4.679 4.185 0.419 -3.464
C2 -17.116 9.681 5.185 3.260 0.903 -3.176
C3 -1.729 2.125 2.374 2.037 1.652 -2.795
C4 -0.200 4.483 -5.880 1.225 1.388 -1.630
C5 4.406 -9.337 1.975 -0.045 2.348 -1.397
C6 2.485 -6.075 -0.366 -0.915 1.979 -0.496
C7 -1.267 4.202 2.567 -1.011 0.651 0.263
C8 2.191 -1.750 -4.368 -1.443 0.820 1.667
C9 -1.646 -0.881 5.170 -1.398 -0.313 2.385
C10 -1.895 -1.375 -3.826 -1.086 -1.615 2.003
C11 16.777 7.806 -2.148 -1.516 -2.960 2.792
F12 -1.630 -1.488 -0.064 -0.711 -2.604 3.979
F13 -1.235 -1.398 -0.052 -0.798 -3.936 2.256
F14 -12.126 -2.920 2.772 -2.611 -3.096 3.040
C15 -0.570 1.534 3.782 -0.827 -1.737 0.585
C16 1.318 0.087 -4.606 -0.774 -0.604 -0.173
H17 0.028 0.334 -0.065 5.015 -0.205 -3.696
H18 1.283 -3.111 0.374 1.744 2.759 -3.227
H19 -0.004 -2.377 2.008 1.439 0.494 -1.207
H20 0.427 6.531 -2.782 0.052 3.219 -1.751
H21 -4.750 4.613 2.309 -1.475 2.692 -0.214
H22 -0.534 1.585 0.466 -1.552 1.737 2.138
H23 0.740 -0.601 -1.375 -1.758 -0.148 3.463
H24 0.446 -2.501 -1.145 -0.700 -2.650 0.159
H25 -0.670 -0.384 2.376 -0.487 -0.642 -1.318

**C[C@@H](CN)CP(C)C**

Energy above the relaxed shape: 0.493 eV

atom Fx Fy Fz x y z
C1 -1.538 -1.074 2.328 1.858 1.819 -0.056
C2 1.233 0.462 -1.531 1.092 0.505 -0.281
C3 -0.128 -0.007 1.986 1.902 -0.680 0.227
N4 -1.540 -0.100 -1.790 1.860 -0.660 1.772
C5 0.062 -0.066 -0.665 -0.328 0.607 0.237
P6 -1.119 -0.466 -0.230 -1.283 -0.935 0.085
C7 0.382 -2.394 1.185 -2.961 -0.249 0.530
C8 0.978 -0.876 2.364 -1.536 -1.064 -1.781
H9 0.001 -0.002 -0.417 1.961 1.970 1.034
H10 -0.553 1.037 -0.598 1.307 2.632 -0.437
H11 1.853 -0.042 -0.979 2.811 1.783 -0.455
H12 -0.243 -0.080 0.379 1.070 0.387 -1.386
H13 -0.013 -0.122 -0.006 1.481 -1.610 -0.157
H14 -0.549 0.290 0.033 2.965 -0.652 -0.072
H15 0.675 -0.633 0.436 2.560 -1.290 2.082
H16 1.011 0.480 -0.155 0.952 -1.110 2.024
H17 -0.150 0.224 0.538 -0.285 0.860 1.282
H18 0.142 0.095 0.203 -0.860 1.392 -0.314
H19 0.561 0.422 0.054 -3.745 -1.025 0.391
H20 0.014 0.010 0.000 -2.967 0.028 1.583
H21 -0.487 1.817 -1.272 -3.198 0.575 -0.044
H22 0.238 -0.305 -0.635 -0.558 -1.332 -2.133
H23 -0.164 -0.207 -0.337 -2.267 -1.838 -1.936
H24 -0.668 1.538 -0.889 -1.816 -0.129 -2.139

**C#CCC(=O)CCC(=O)NC(C)=O**

Energy above the relaxed shape: 1.028 eV

atom Fx Fy Fz x y z
C1 -0.064 0.072 0.030 3.282 -1.544 -3.268
C2 0.049 -0.061 -0.018 2.555 -0.651 -2.913
C3 -0.008 -0.014 -0.027 1.650 0.409 -2.481
C4 -0.023 -0.001 0.000 0.390 -0.104 -1.800
O5 0.022 -0.010 0.006 -0.680 0.415 -2.014
C6 0.033 0.004 -0.019 0.545 -1.257 -0.834
C7 0.014 0.007 0.031 -0.622 -1.325 0.126
C8 -0.030 -0.054 -0.037 -0.654 -0.093 1.011
O9 -0.007 0.048 0.041 0.268 0.690 1.072
N10 0.078 0.041 -0.005 -1.817 0.025 1.744
C11 -0.212 0.203 0.247 -2.204 1.010 2.664
C12 -1.688 2.382 2.521 -1.261 2.140 2.933
O13 -0.057 -0.088 -0.029 -3.285 0.896 3.191
H14 0.017 -0.016 -0.008 3.930 -2.323 -3.586
H15 0.010 0.017 0.018 2.156 1.043 -1.748
H16 -0.002 0.004 0.004 1.351 1.037 -3.318
H17 -0.019 -0.005 -0.006 1.491 -1.149 -0.303
H18 -0.006 0.011 0.010 0.621 -2.173 -1.424
H19 -0.016 0.004 -0.007 -1.563 -1.398 -0.417
H20 -0.002 -0.001 0.000 -0.540 -2.203 0.770
H21 -0.007 0.011 0.012 -2.528 -0.677 1.608
H22 2.065 -2.890 -3.074 -1.885 3.004 3.857
H23 -0.103 0.200 0.108 -1.022 2.664 2.011
H24 -0.045 0.136 0.203 -0.322 1.764 3.328

**CC#CC(O)(O)CC(=O)O**

Energy above the relaxed shape: 1.588 eV

atom Fx Fy Fz x y z
C1 -0.001 -0.014 0.005 2.363 0.068 -2.894
C2 -0.026 -0.006 0.028 1.422 -0.162 -1.804
C3 0.015 -0.051 -0.055 0.651 -0.365 -0.900
C4 0.160 0.155 -0.113 -0.316 -0.569 0.191
O5 -0.019 -0.026 0.056 0.153 -1.628 0.971
O6 -0.027 -0.021 0.000 -1.605 -0.839 -0.318
C7 1.005 -1.119 -0.643 -0.478 0.721 0.997
C8 2.705 -0.898 -2.828 -1.418 0.539 2.157
O9 -0.923 0.819 0.702 -1.520 -0.465 2.822
O10 -5.455 -0.401 6.831 -1.962 1.706 2.184
H11 0.014 0.017 -0.004 2.870 1.021 -2.766
H12 0.006 0.000 -0.005 3.115 -0.718 -2.920
H13 -0.003 0.000 -0.012 1.846 0.080 -3.851
H14 0.032 -0.019 -0.034 -0.398 -1.634 1.768
H15 -0.005 0.005 -0.001 -1.544 -1.668 -0.802
H16 0.058 -0.098 -0.036 -0.839 1.516 0.351
H17 0.035 -0.028 -0.028 0.495 1.010 1.395
H18 2.428 1.684 -3.862 -2.670 1.449 3.190

**C=C(CCO)CO/C=C/c1ccc(F)cc1**

Energy above the relaxed shape: 9.089 eV

atom Fx Fy Fz x y z
C1 -0.244 2.660 -2.667 -2.224 -3.487 0.774
C2 -9.969 -8.419 3.196 -2.048 -2.440 -0.240
C3 2.036 -2.706 -1.611 -3.175 -2.198 -1.222
C4 -6.342 -10.053 -1.453 -3.793 -0.786 -1.166
O5 -0.684 6.145 -8.590 -3.106 0.204 -1.381
C6 12.166 7.482 0.551 -0.989 -1.732 -0.171
O7 -8.201 -2.486 0.807 -1.091 -0.307 0.249
C8 10.498 3.238 -0.882 -0.211 0.487 0.520
C9 -5.705 -0.562 1.327 1.232 0.336 0.158
C10 -4.762 -2.510 2.478 2.203 1.426 0.282
C11 -4.577 -0.531 2.291 2.157 2.389 1.309
C12 2.178 -3.935 -5.161 3.076 3.309 1.527
C13 2.667 7.066 3.213 4.192 3.042 0.731
F14 -2.074 -2.636 -0.409 5.254 4.127 0.872
C15 2.911 -3.503 -7.948 4.352 2.099 -0.108
C16 6.761 2.576 -0.836 3.244 1.195 -0.435
H17 -2.197 -0.795 -1.360 -1.356 -3.495 1.562
H18 2.990 1.049 1.130 -3.263 -4.085 0.620
H19 0.896 2.494 0.580 -3.876 -3.161 -1.271
H20 -0.154 0.205 -0.435 -2.643 -2.307 -2.175
H21 -2.324 0.524 4.600 -4.098 -0.878 -0.230
H22 1.437 2.283 0.482 -4.736 -1.123 -1.795
H23 5.624 1.311 5.697 -2.519 0.316 -0.773
H24 -0.171 -2.132 -0.903 -0.431 -1.328 -1.043
H25 -0.468 -0.938 -0.587 -0.202 -1.989 0.572
H26 -0.523 -0.038 0.085 -0.475 1.468 0.896
H27 0.005 1.274 0.210 1.529 -0.677 -0.213
H28 1.309 -0.525 -2.044 1.302 2.420 2.116
H29 0.085 4.331 5.163 3.100 3.861 2.298
H30 -2.631 -0.246 3.472 5.289 2.169 -1.037
H31 -0.537 -0.624 -0.394 3.470 0.456 -1.161

**CO/C(CCN)=N/CNC(C)=O**

Energy above the relaxed shape: 1.446 eV

atom Fx Fy Fz x y z
C1 -0.940 5.278 -1.991 -0.600 3.068 -0.940
O2 -1.178 -1.080 1.566 -1.287 2.168 -0.206
C3 2.836 -0.703 -2.706 -1.141 0.873 -0.483
C4 -0.761 -0.255 -0.954 -1.909 -0.012 0.416
C5 0.544 -0.927 0.128 -1.579 0.258 1.859
N6 -0.398 3.796 2.073 -0.143 -0.021 2.048
N7 -1.956 0.197 1.169 -0.313 0.589 -1.469
C8 2.310 -0.426 4.860 -0.102 -0.770 -1.898
N9 -5.667 -1.847 -0.384 1.313 -1.172 -1.398
C10 1.639 1.008 0.666 1.407 -1.878 -0.270
C11 0.288 1.264 -2.750 2.802 -1.907 0.307
O12 -1.302 -0.931 0.418 0.481 -2.365 0.327
H13 0.941 -0.614 0.513 0.461 3.058 -0.931
H14 0.739 -2.426 -0.306 -0.935 4.160 -0.579
H15 -0.013 -0.766 0.775 -0.874 3.141 -2.025
H16 0.460 -0.557 0.434 -2.970 0.240 0.179
H17 -0.431 0.942 0.196 -1.666 -1.078 0.178
H18 0.006 0.266 -0.110 -1.783 1.275 2.158
H19 -0.151 -0.101 0.433 -2.223 -0.402 2.429
H20 -0.252 0.356 -0.982 0.100 0.202 3.035
H21 0.305 -3.612 -0.824 0.077 -0.943 2.044
H22 -0.003 0.091 -3.819 -0.069 -0.869 -2.891
H23 -0.368 0.261 0.136 -0.710 -1.571 -1.486
H24 3.334 2.412 -1.224 2.013 -0.628 -1.679
H25 0.531 -2.233 1.039 2.983 -2.847 0.671
H26 -0.446 -0.217 0.671 3.549 -1.673 -0.490
H27 -0.063 0.825 0.972 2.901 -1.180 1.063